# Calculated enthalpies of homolysis (gas phase, 298.15 K, some bonds left out, machine-learned potential, ±0.5 kcal/mol)

## COCNCC(=O)OC

bond  radicals formed         enthalpy of homolysis (kcal/mol)
C-O   [CH3] + COC(=O)CNC[O]   84.5
C-O   C[O] + [CH2]NCC(=O)OC   83.6
C-N   [CH2]OC + COC(=O)C[NH]  85.1
C-N   COC[NH] + [CH2]C(=O)OC  81.3
C-C   [CH2]NCOC + CO[C]=O     88.3
C-O   COCNC[C]=O + C[O]       100.3
C-H   [CH2]OCNCC(=O)OC + [H]  97.9
C-H   CO[CH]NCC(=O)OC + [H]   95.6
N-H   COC[N]CC(=O)OC + [H]    100.1
C-H   COCN[CH]C(=O)OC + [H]   81.4
C-H   [CH2]OC(=O)CNCOC + [H]  99.6

## O=C(O)CC(F)F

bond  radicals formed        enthalpy of homolysis (kcal/mol)
C-O   O=[C]CC(F)F + [OH]     110.4
C-C   O=[C]O + [CH2]C(F)F    93.2
C-C   [CH2]C(=O)O + F[CH]F   90.2
C-F   O=C(O)C[CH]F + [F]     120.9
O-H   [O]C(=O)CC(F)F + [H]   111.4
C-H   O=C(O)[CH]C(F)F + [H]  98.3
C-H   O=C(O)C[C](F)F + [H]   102.9